Effects of one substituent, computed (isolated molecules, 298.15 K, from a machine-learned potential, ±0.5 kcal/mol)

**Bond dissociation enthalpy**

substituent: molecule; product; bond dissociation enthalpy (kcal/mol)
acetyl: CC(=O)CC(O)[SiH3]; CC(=O)[CH]C(O)[SiH3] + [H]; 90.2
isopropyl: CC(C)CC(O)[SiH3]; CC(C)[CH]C(O)[SiH3] + [H]; 97.2
chloro: OC([SiH3])CCl; OC([SiH3])[CH]Cl + [H]; 98.5
H: CC(O)[SiH3]; [CH2]C(O)[SiH3] + [H]; 99.0
bromo: OC([SiH3])CBr; OC([SiH3])[CH]Br + [H]; 99.6

**Deprotonation enthalpy**

substituent: molecule; product; deprotonation enthalpy (kcal/mol)
phenyl: C=Cc1c[nH]c2cc(-c3ccccc3)ccc12; C=Cc1c[n-]c2cc(-c3ccccc3)ccc12; 340.1
hydroxy: C=Cc1c[nH]c2cc(O)ccc12; C=Cc1c[n-]c2cc(O)ccc12; 343.2
cyclopropyl: C=Cc1c[nH]c2cc(C3CC3)ccc12; C=Cc1c[n-]c2cc(C3CC3)ccc12; 343.5
methyl: C=Cc1c[nH]c2cc(C)ccc12; C=Cc1c[n-]c2cc(C)ccc12; 344.2
amino: C=Cc1c[nH]c2cc(N)ccc12; C=Cc1c[n-]c2cc(N)ccc12; 345.6

**Loss of water**

substituent: molecule; product; reaction enthalpy (kcal/mol)
formyl: CC(=O)CC(CO)CC=O; C=C(CC=O)CC(C)=O + O; 7.9
ethyl: CCCC(CO)CC(C)=O; C=C(CCC)CC(C)=O + O; 8.0
H: CC(=O)CC(C)CO; C=C(C)CC(C)=O + O; 8.5
trifluoromethyl: CC(=O)CC(CO)CC(F)(F)F; C=C(CC(C)=O)CC(F)(F)F + O; 9.0
aminomethyl: CC(=O)CC(CO)CCN; C=C(CCN)CC(C)=O + O; 9.5